Computed geometry (gas phase, Å, at the energy minimum):

CS[C@]12C[C@H]3CCCC[C@@H]3N[C@H]1CSCN2, C12H22N2S2

38
CS[C@]12C[C@H]3CCCC[C@@H]3N[C@H]1CSCN2 C12H22N2S2
H -0.844 -1.474 0.202
C -1.022 1.190 -0.530
H 1.187 2.937 1.536
H 2.797 -2.209 1.567
H -0.393 3.781 -2.627
H -1.173 2.381 1.247
C 0.889 -1.503 2.263
H 1.646 1.972 0.138
H 1.902 -3.395 2.499
N -1.232 2.229 -1.545
H 1.308 -1.062 3.171
H -2.786 -1.032 -1.903
H 0.304 -3.701 0.645
H -0.606 -0.329 -1.993
S 0.565 4.013 -0.472
S -2.688 0.570 -0.089
H -0.094 -1.905 2.521
C 0.842 2.566 0.570
C 1.797 -2.614 1.744
C -0.096 3.056 -1.873
C 1.038 -2.115 -0.603
H 0.819 0.496 -1.404
H -3.013 0.644 -2.474
H 0.128 0.956 2.597
C -3.238 -0.067 -1.683
C -0.424 1.726 0.792
H 1.699 -0.029 0.956
N -0.199 0.609 1.704
H -1.993 2.819 -1.227
C 1.258 -3.204 0.444
C 0.700 -0.427 1.207
H 1.939 -3.965 0.063
H 0.614 -2.542 -1.515
H 0.705 2.445 -2.286
C 0.117 -1.025 -0.069
H 2.001 -1.673 -0.879
H -4.315 -0.194 -1.605
C -0.141 0.073 -1.092

Rotational constants (GHz): 0.635, 0.331, 0.269

CS[C@]12C[C@H]3CCCC[C@@H]3N[C@@H]1CSCN2, C12H22N2S2

38
CS[C@]12C[C@H]3CCCC[C@@H]3N[C@@H]1CSCN2 C12H22N2S2
C -0.001 1.083 -0.594
H -1.313 -2.822 -0.399
C 0.409 1.086 0.878
N 0.570 -1.354 0.776
H -0.037 -0.143 -3.077
C -1.626 -1.586 -2.889
C -0.758 -2.775 -2.488
H -2.592 -1.660 -2.381
C -0.963 -0.267 -2.504
H 2.191 3.412 2.559
C 1.669 2.462 2.476
C -0.408 -2.725 -1.004
H -1.608 0.576 -2.761
H 2.473 -1.120 2.641
C 1.305 -0.148 1.121
H -2.611 2.652 2.417
N 1.106 2.339 1.155
H -0.667 1.923 -0.794
H -1.116 3.344 1.745
C 0.261 -1.408 -0.649
H 0.249 -3.558 -0.739
H -1.266 -3.711 -2.721
H 1.115 -2.168 1.037
H 1.024 -0.316 3.258
H 0.862 2.434 3.205
C 1.839 -0.238 2.541
C -1.841 2.540 1.657
S -1.062 0.946 1.970
H -1.828 -1.611 -3.961
S 2.889 1.181 2.929
H 0.907 1.247 -1.190
H 1.185 -1.312 -1.250
H -1.569 -0.357 -0.449
H 1.825 2.474 0.453
C -0.641 -0.233 -1.015
H 2.171 0.002 0.453
H 0.164 -2.760 -3.077
H -2.309 2.570 0.675

Rotational constants (GHz): 0.793, 0.293, 0.252

N#COC(=O)c1nscc1N(/C=N/C1CCCCC1)C(N)=O, C13H15N5O3S

37
N#COC(=O)c1nscc1N(/C=N/C1CCCCC1)C(N)=O C13H15N5O3S
H 0.937 -1.921 0.942
C -0.168 -0.154 1.411
C -1.962 2.141 -2.303
N 0.021 0.367 0.064
N -0.822 1.553 -1.734
H -2.690 2.782 -4.041
N -1.818 2.550 -3.600
C 0.422 1.474 -2.392
H 1.547 0.329 4.379
H -0.187 0.150 4.181
C 0.874 0.467 2.336
C -0.935 1.018 -0.443
C 1.173 0.283 -2.619
C -1.126 -2.379 -2.099
C -0.030 -1.672 1.387
O -2.980 2.298 -1.667
H -1.169 0.105 1.787
H 0.743 1.551 2.354
O 1.457 -2.005 -1.938
N 2.353 0.435 -3.185
H -1.119 2.121 -4.180
C 0.775 -1.100 -2.267
H 1.863 0.268 1.914
N -1.636 -3.371 -1.789
C -0.122 -2.256 2.793
H -1.121 -2.068 3.199
C 0.780 -0.115 3.742
S 2.606 2.021 -3.487
O -0.624 -1.232 -2.457
C 0.918 -1.633 3.718
H 0.859 3.596 -2.772
C 1.141 2.557 -2.832
H -1.900 1.219 0.014
H -0.800 -2.103 0.744
H 1.919 -1.897 3.362
H 0.001 -3.338 2.750
H 0.821 -2.039 4.726

Rotational constants (GHz): 0.347, 0.180, 0.179

O=C1CC[C@H](F)C[C@@H]1Br, C6H8BrFO

17
O=C1CC[C@H](F)C[C@@H]1Br C6H8BrFO
C 0.544 1.426 -0.195
H -1.100 2.082 0.972
H 1.180 -1.906 -0.889
C 1.387 0.221 -0.577
F -0.100 -1.685 1.339
H -2.185 -0.202 1.098
O 0.711 2.493 -0.740
C -0.529 1.168 0.829
C -0.600 -1.244 0.117
H -1.919 0.279 -0.572
H -1.238 -2.044 -0.261
H 0.105 -0.893 -1.846
Br 2.662 -0.061 0.878
H 2.003 0.484 -1.431
C 0.546 -1.021 -0.853
C -1.414 0.010 0.359
H -0.055 0.893 1.773

Rotational constants (GHz): 1.493, 1.026, 0.746

NC(=O)CNC(=O)c1cccc(O)c1, C9H10N2O3

24
NC(=O)CNC(=O)c1cccc(O)c1 C9H10N2O3
H 1.398 1.403 1.400
C 0.124 0.883 -0.264
O -1.991 3.231 -2.128
N -0.681 -3.547 0.096
C 1.383 -2.520 0.827
H 0.953 -0.609 1.641
C 0.668 1.748 0.682
H -1.514 -4.086 0.243
C 0.460 -0.571 -0.334
H 0.731 3.769 1.395
C 0.305 3.091 0.670
C 0.214 -3.464 1.105
H -2.274 2.539 -2.730
O 0.268 -1.227 -1.354
H -0.583 -2.948 -0.710
H -0.879 4.615 -0.294
H 1.840 -2.768 -0.130
H -1.157 0.677 -1.960
C -1.124 2.705 -1.221
C -0.766 1.365 -1.222
O 0.125 -4.078 2.152
N 0.984 -1.126 0.782
C -0.591 3.574 -0.272
H 2.105 -2.654 1.625

Rotational constants (GHz): 1.700, 0.317, 0.287

C=C(C)CC(=O)Cc1ccc(OC)cc1, C13H16O2

31
C=C(C)CC(=O)Cc1ccc(OC)cc1 C13H16O2
H -3.460 1.748 0.239
H -0.608 -2.695 1.547
C -1.674 2.295 -0.737
H -2.692 4.007 0.071
C 2.087 -0.559 -0.202
C -0.457 1.855 -1.508
C 0.150 -2.112 1.047
H 1.946 1.985 1.008
C 1.167 -2.721 0.321
C 0.833 2.192 -0.778
C 1.071 0.074 0.522
H 2.845 0.040 -0.692
H -2.478 0.361 -0.499
C 0.331 -4.885 0.780
C 2.138 -1.936 -0.306
C 0.112 -0.719 1.136
H 0.331 -4.754 1.863
H -1.803 4.318 -1.430
H 0.190 1.884 1.234
H -0.491 0.776 -1.667
H 2.920 -2.430 -0.865
H -0.666 -4.676 0.389
H -0.928 4.139 0.074
H 0.607 -5.906 0.539
C 1.023 1.579 0.598
C -2.586 1.420 -0.308
H -0.413 2.357 -2.475
O 1.677 2.905 -1.275
O 1.304 -4.064 0.164
H -0.686 -0.250 1.697
C -1.789 3.769 -0.487

Rotational constants (GHz): 1.194, 0.307, 0.265